# Calculated bond strengths (isolated molecules, 298.15 K, some bonds left out, from a machine-learned potential, ±2 kJ/mol)

## FCCOc1ccccc1

| bond | radicals formed | bond dissociation enthalpy (kJ/mol) |
| --- | --- | --- |
| C-O | [CH2]CF + [O]c1ccccc1 | 278.1 |
| C-C | [CH2]F + [CH2]Oc1ccccc1 | 371.9 |
| C-H | FC[CH]Oc1ccccc1 + [H] | 398.1 |
| C-H | F[CH]COc1ccccc1 + [H] | 419.8 |
| C-O | [O]CCF + [c]1ccccc1 | 426.4 |
| C-F | [F] + [CH2]COc1ccccc1 | 469.7 |
| C-H | FCCOc1[c]cccc1 + [H] | 470.6 |
| C-H | FCCOc1c[c]ccc1 + [H] | 470.6 |
| C-H | FCCOc1cc[c]cc1 + [H] | 475.7 |

## N#Cc1ccc(F)s1

| bond | radicals formed | bond dissociation enthalpy (kJ/mol) |
| --- | --- | --- |
| C-H | N#Cc1[c]cc(F)s1 + [H] | 490.1 |
| C-H | N#Cc1c[c]c(F)s1 + [H] | 496.4 |
| C-F | N#Cc1cc[c]s1 + [F] | 517.6 |
| C-C | [C]#N + Fc1cc[c]s1 | 572.5 |

## COc1ccc(F)cc1

| bond | radicals formed | bond dissociation enthalpy (kJ/mol) |
| --- | --- | --- |
| C-O | [CH3] + [O]c1ccc(F)cc1 | 266.4 |
| C-H | [CH2]Oc1ccc(F)cc1 + [H] | 408.0 |
| C-O | C[O] + Fc1cc[c]cc1 | 424.8 |
| C-H | COc1[c]cc(F)cc1 + [H] | 472.3 |
| C-H | COc1c[c]c(F)cc1 + [H] | 480.9 |
| C-F | COc1cc[c]cc1 + [F] | 529.1 |

## C#CC1CCN([N+](=O)[O-])C(=O)C1

| bond | radicals formed | bond dissociation enthalpy (kJ/mol) |
| --- | --- | --- |
| N-N | C#CC1CC[N]C(=O)C1 + O=[N+][O-] | 186.7 |
| C-H | C#C[C]1CCN([N+](=O)[O-])C(=O)C1 + [H] | 366.8 |
| C-H | C#CC1[CH]C(=O)N([N+](=O)[O-])CC1 + [H] | 398.6 |
| C-H | C#CC1C[CH]N([N+](=O)[O-])C(=O)C1 + [H] | 399.4 |
| C-H | C#CC1[CH]CN([N+](=O)[O-])C(=O)C1 + [H] | 424.4 |
| C-C | [C]#C + O=C1C[CH]CCN1[N+](=O)[O-] | 516.0 |
| C-H | [C]#CC1CCN([N+](=O)[O-])C(=O)C1 + [H] | 558.8 |

## O=[N+]([O-])c1ccc(COO)cc1

| bond | radicals formed | bond dissociation enthalpy (kJ/mol) |
| --- | --- | --- |
| O-O | [O]Cc1ccc([N+](=O)[O-])cc1 + [OH] | 185.0 |
| C-O | [CH2]c1ccc([N+](=O)[O-])cc1 + [O]O | 235.4 |
| C-N | O=[N+][O-] + OOCc1cc[c]cc1 | 306.2 |
| O-H | [O]OCc1ccc([N+](=O)[O-])cc1 + [H] | 363.0 |
| C-H | O=[N+]([O-])c1c[c]c(COO)cc1 + [H] | 474.6 |
| C-H | O=[N+]([O-])c1[c]cc(COO)cc1 + [H] | 483.6 |

## CCOc1nncn1C(C)(C)CNO

| bond | radicals formed | bond dissociation enthalpy (kJ/mol) |
| --- | --- | --- |
| C-O | [CH2]C + CC(C)(CNO)n1cnnc1[O] | 257.5 |
| N-O | CCOc1nncn1C(C)(C)C[NH] + [OH] | 259.4 |
| C-N | [CH2]C(C)(C)n1cnnc1OCC + [NH]O | 298.0 |
| O-H | CCOc1nncn1C(C)(C)CN[O] + [H] | 311.0 |
| C-N | CCOC1=NN=C[N]1 + C[C](C)CNO | 323.4 |
| C-C | CCOc1nncn1[C](C)C + [CH2]NO | 334.5 |
| N-H | CCOc1nncn1C(C)(C)C[N]O + [H] | 338.6 |
| C-C | CCOc1nncn1[C](C)CNO + [CH3] | 353.6 |
| C-C | [CH3] + [CH2]Oc1nncn1C(C)(C)CNO | 376.3 |
| C-H | CCOc1nncn1C(C)(C)[CH]NO + [H] | 394.9 |
| C-H | C[CH]Oc1nncn1C(C)(C)CNO + [H] | 412.0 |
| C-H | [CH2]COc1nncn1C(C)(C)CNO + [H] | 424.9 |
| C-H | [CH2]C(C)(CNO)n1cnnc1OCC + [H] | 432.6 |
| C-O | CC[O] + CC(C)(CNO)n1[c]nnc1 | 457.2 |
| C-H | CCOc1nn[c]n1C(C)(C)CNO + [H] | 489.8 |